**Calculated conformers (isolated molecules, atoms numbered as in the SMILES, hydrogens last, from a machine-learned potential, ±0.004 eV)**

O=C(/C=C(/O)B(O)O)COc1ccccc1

conformer	shape	ΔE (eV)
1	O1-C2-C3-C4 2°; C3-C4-O5-H18 -179°; C3-C4-B6-O7 -2°; C4-B6-O7-H19 0°; C4-B6-O8-H20 180°; hydrogen bond O5-H···O8 2.01 Å; hydrogen bond O7-H···O1 1.64 Å	0.000
2	O1-C2-C3-C4 0°; C3-C4-O5-H18 -180°; C3-C4-B6-O7 180°; C4-B6-O7-H19 -180°; C4-B6-O8-H20 0°; hydrogen bond O5-H···O7 2.01 Å; hydrogen bond O8-H···O1 1.64 Å	0.001

O=C(/C=C(/O)B(O)O)Cc1ccco1

conformer	shape	ΔE (eV)
1	O1-C2-C3-C4 0°; C3-C4-O5-H16 -180°; C3-C4-B6-O7 179°; C4-B6-O7-H17 180°; C4-B6-O8-H18 0°; hydrogen bond O5-H···O7 2.02 Å; hydrogen bond O8-H···O1 1.64 Å	0.000
2	O1-C2-C3-C4 2°; C3-C4-O5-H16 -1°; C3-C4-B6-O7 98°; C4-B6-O7-H17 177°; C4-B6-O8-H18 15°	0.416

O=C(/C=C(\O)B(O)O)Cc1ccco1

conformer	shape	ΔE (eV)
1	O1-C2-C3-C4 0°; C3-C4-O5-H16 0°; C3-C4-B6-O7 -179°; C4-B6-O7-H17 0°; C4-B6-O8-H18 -180°; hydrogen bond O5-H···O1 1.68 Å	0.000
2	O1-C2-C3-C4 -1°; C3-C4-O5-H16 0°; C3-C4-B6-O7 -2°; C4-B6-O7-H17 179°; C4-B6-O8-H18 0°; hydrogen bond O5-H···O1 1.69 Å	0.000
3	O1-C2-C3-C4 0°; C3-C4-O5-H16 0°; C3-C4-B6-O7 -178°; C4-B6-O7-H17 0°; C4-B6-O8-H18 1°; hydrogen bond O5-H···O1 1.68 Å	0.109
4	O1-C2-C3-C4 -1°; C3-C4-O5-H16 0°; C3-C4-B6-O7 -3°; C4-B6-O7-H17 0°; C4-B6-O8-H18 0°; hydrogen bond O5-H···O1 1.68 Å	0.110
5	O1-C2-C3-C4 -1°; C3-C4-O5-H16 0°; C3-C4-B6-O7 -4°; C4-B6-O7-H17 -1°; C4-B6-O8-H18 0°; hydrogen bond O5-H···O1 1.69 Å	0.116

O=C(/C=C(/O)Br)C[C@@H]1CO1

conformer	shape	ΔE (eV)
1	O1-C2-C3-C4 2°; C3-C4-O5-H12 -180°; O1-C2-C7-C8 118°; C2-C7-C8-C9 150°	0.000
2	O1-C2-C3-C4 -2°; C3-C4-O5-H12 180°; O1-C2-C7-C8 0°; C2-C7-C8-C9 -98°	0.006
3	O1-C2-C3-C4 -5°; C3-C4-O5-H12 -180°; O1-C2-C7-C8 -87°; C2-C7-C8-C9 29°	0.029

O=C(/C=C(\O)Br)C[C@@H]1CO1

conformer	shape	ΔE (eV)
1	O1-C2-C3-C4 0°; C3-C4-O5-H12 0°; O1-C2-C7-C8 128°; C2-C7-C8-C9 149°; hydrogen bond O5-H···O1 1.58 Å	0.000
2	O1-C2-C3-C4 0°; C3-C4-O5-H12 0°; O1-C2-C7-C8 -5°; C2-C7-C8-C9 -93°; hydrogen bond O5-H···O1 1.59 Å	0.020
3	O1-C2-C3-C4 0°; C3-C4-O5-H12 0°; O1-C2-C7-C8 -68°; C2-C7-C8-C9 -91°; hydrogen bond O5-H···O1 1.56 Å	0.032
4	O1-C2-C3-C4 0°; C3-C4-O5-H12 1°; O1-C2-C7-C8 -91°; C2-C7-C8-C9 25°; hydrogen bond O5-H···O1 1.58 Å	0.036

O=C(/C=C(\O)Br)CCCl

conformer	shape	ΔE (eV)
1	O1-C2-C3-C4 0°; C3-C4-O5-H11 0°; O1-C2-C7-C8 0°; C2-C7-C8-Cl9 -180°; hydrogen bond O5-H···O1 1.60 Å	0.000
2	O1-C2-C3-C4 0°; C3-C4-O5-H11 -1°; O1-C2-C7-C8 45°; C2-C7-C8-Cl9 69°; hydrogen bond O5-H···O1 1.57 Å	0.004
3	O1-C2-C3-C4 -1°; C3-C4-O5-H11 0°; O1-C2-C7-C8 125°; C2-C7-C8-Cl9 -60°; hydrogen bond O5-H···O1 1.58 Å	0.060